# Bond lengths and angles (computed, gas phase, atoms numbered as in the SMILES, hydrogens last)

## C[S@@](=O)CC#CF

bond	length (Å)
C1-S2	1.794
S2=O3	1.479
S2-C4	1.827
C4-C5	1.453
C5#C6	1.198
C6-F7	1.278

angle	value (degrees)
C1-S2-O3	106.6
C1-S2-C4	96.1
O3-S2-C4	105.3
S2-C4-C5	111.9
C4-C5-C6	176.5
C5-C6-F7	178.5

## C[S@@](=O)CC#CN

bond	length (Å)
C1-S2	1.794
S2=O3	1.481
S2-C4	1.827
C4-C5	1.450
C5#C6	1.207
C6-N7	1.355

angle	value (degrees)
C1-S2-O3	106.6
C1-S2-C4	96.1
O3-S2-C4	105.6
S2-C4-C5	112.5
C4-C5-C6	176.6
C5-C6-N7	177.7